# Conformers (computed, isolated molecules, atoms numbered as in the SMILES, hydrogens last, ±0.1 kcal/mol)

## CN[C@H]1NCc2nc(S(N)(=O)=O)sc2[C@@H]1/C=N\O

{"conformer": "1", "shape": "C1-N2-C3-N4 77°; N7-C8-S9-N10 44°; C8-S9-N10-H27 -65°; C14-C15-C16-N17 143°; C16-N17-O18-H31 -177°; hydrogen bond N2-H···O18 2.29 Å", "delta_e_kcal_per_mol": 0.00}
{"conformer": "2", "shape": "C1-N2-C3-N4 59°; N7-C8-S9-N10 -42°; C8-S9-N10-H27 -66°; C14-C15-C16-N17 80°; C16-N17-O18-H31 180°", "delta_e_kcal_per_mol": 0.38}
{"conformer": "3", "shape": "C1-N2-C3-N4 66°; N7-C8-S9-N10 49°; C8-S9-N10-H27 65°; C14-C15-C16-N17 161°; C16-N17-O18-H31 -178°", "delta_e_kcal_per_mol": 1.12}
{"conformer": "4", "shape": "C1-N2-C3-N4 166°; N7-C8-S9-N10 49°; C8-S9-N10-H27 -64°; C14-C15-C16-N17 157°; C16-N17-O18-H31 -178°", "delta_e_kcal_per_mol": 1.89}
{"conformer": "5", "shape": "C1-N2-C3-N4 162°; N7-C8-S9-N10 -63°; C8-S9-N10-H27 112°; C14-C15-C16-N17 123°; C16-N17-O18-H31 -179°", "delta_e_kcal_per_mol": 2.61}

## CN[C@H]1NN(C=O)[C@H]2CCC[C@]12B(O)O

{"conformer": "1", "shape": "C1-N2-C3-N4 179°; N4-N5-C6-O7 -156°; C11-C12-B13-O14 -39°; C12-B13-O14-H30 -179°; C12-B13-O15-H31 -5°", "delta_e_kcal_per_mol": 0.00}
{"conformer": "2", "shape": "C1-N2-C3-N4 173°; N4-N5-C6-O7 -159°; C11-C12-B13-O14 153°; C12-B13-O14-H30 178°; C12-B13-O15-H31 1°; hydrogen bond N4-H···O14 2.17 Å", "delta_e_kcal_per_mol": 3.12}
{"conformer": "3", "shape": "C1-N2-C3-N4 64°; N4-N5-C6-O7 -156°; C11-C12-B13-O14 -51°; C12-B13-O14-H30 1°; C12-B13-O15-H31 -3°", "delta_e_kcal_per_mol": 3.31}
{"conformer": "4", "shape": "C1-N2-C3-N4 65°; N4-N5-C6-O7 173°; C11-C12-B13-O14 140°; C12-B13-O14-H30 178°; C12-B13-O15-H31 -176°", "delta_e_kcal_per_mol": 7.48}
{"conformer": "5", "shape": "C1-N2-C3-N4 171°; N4-N5-C6-O7 -158°; C11-C12-B13-O14 -168°; C12-B13-O14-H30 -179°; C12-B13-O15-H31 180°; hydrogen bond N4-H···O14 2.23 Å", "delta_e_kcal_per_mol": 7.88}